**Calculated conformers (gas phase, atoms numbered as in the SMILES, hydrogens last, machine-learned potential, ±0.4 kJ/mol)**

N#CCO/C=C\c1ccccc1

conformer: shape, ΔE (kJ/mol)
1: C2-C3-O4-C5 67°; C3-O4-C5-C6 175°; C5-C6-C7-C8 -177°, 0.0
2: C2-C3-O4-C5 65°; C3-O4-C5-C6 162°; C5-C6-C7-C8 7°, 0.2
3: C2-C3-O4-C5 173°; C3-O4-C5-C6 166°; C5-C6-C7-C8 5°, 3.7
4: C2-C3-O4-C5 53°; C3-O4-C5-C6 32°; C5-C6-C7-C8 -123°, 11.5

N#CCO/C=C/c1ccncc1

1: C2-C3-O4-C5 72°; C3-O4-C5-C6 -4°; C5-C6-C7-C8 156°, 0.0
2: C2-C3-O4-C5 178°; C3-O4-C5-C6 1°; C5-C6-C7-C8 19°, 3.3
3: C2-C3-O4-C5 63°; C3-O4-C5-C6 159°; C5-C6-C7-C8 160°, 6.1
4: C2-C3-O4-C5 69°; C3-O4-C5-C6 -165°; C5-C6-C7-C8 14°, 7.0
5: C2-C3-O4-C5 171°; C3-O4-C5-C6 158°; C5-C6-C7-C8 -19°, 11.6

N#CCO/C=C\c1ccncc1

1: C2-C3-O4-C5 66°; C3-O4-C5-C6 173°; C5-C6-C7-C8 4°, 0.0
2: C2-C3-O4-C5 66°; C3-O4-C5-C6 179°; C5-C6-C7-C8 -180°, 0.0
3: C2-C3-O4-C5 -179°; C3-O4-C5-C6 180°; C5-C6-C7-C8 179°, 3.9